# Conformers (calculated, gas phase, atoms numbered as in the SMILES, hydrogens last, machine-learned potential, ±0.1 kcal/mol)

## CC(=O)C/C=C\F

| conformer | shape | ΔE (kcal/mol) |
| --- | --- | --- |
| 1 | C1-C2-C4-C5 168°; C2-C4-C5-C6 -142° | 0.00 |
| 2 | C1-C2-C4-C5 82°; C2-C4-C5-C6 -106° | 0.30 |

## CC(=O)C/C=C/O

| conformer | shape | ΔE (kcal/mol) |
| --- | --- | --- |
| 1 | C1-C2-C4-C5 168°; C2-C4-C5-C6 -128°; C5-C6-O7-H15 -1° | 0.00 |
| 2 | C1-C2-C4-C5 86°; C2-C4-C5-C6 -115°; C5-C6-O7-H15 -1° | 0.05 |
| 3 | C1-C2-C4-C5 -72°; C2-C4-C5-C6 -105°; C5-C6-O7-H15 -1° | 0.93 |
| 4 | C1-C2-C4-C5 -75°; C2-C4-C5-C6 116°; C5-C6-O7-H15 -177° | 1.39 |
| 5 | C1-C2-C4-C5 -68°; C2-C4-C5-C6 -106°; C5-C6-O7-H15 179° | 1.57 |

## CC(=O)C/C=C/OC(C)=O

| conformer | shape | ΔE (kcal/mol) |
| --- | --- | --- |
| 1 | C1-C2-C4-C5 169°; C2-C4-C5-C6 -127°; C5-C6-O7-C8 -177°; C6-O7-C8-C9 179° | 0.00 |
| 2 | C1-C2-C4-C5 -84°; C2-C4-C5-C6 114°; C5-C6-O7-C8 179°; C6-O7-C8-C9 -180° | 0.09 |
| 3 | C1-C2-C4-C5 -46°; C2-C4-C5-C6 -114°; C5-C6-O7-C8 174°; C6-O7-C8-C9 178° | 0.74 |

## CC(=O)C/C=C\OC(C)=O

| conformer | shape | ΔE (kcal/mol) |
| --- | --- | --- |
| 1 | C1-C2-C4-C5 -81°; C2-C4-C5-C6 107°; C5-C6-O7-C8 174°; C6-O7-C8-C9 -180° | 0.00 |
| 2 | C1-C2-C4-C5 -79°; C2-C4-C5-C6 104°; C5-C6-O7-C8 173°; C6-O7-C8-C9 177° | 0.05 |
| 3 | C1-C2-C4-C5 168°; C2-C4-C5-C6 -142°; C5-C6-O7-C8 -179°; C6-O7-C8-C9 -180° | 0.08 |
| 4 | C1-C2-C4-C5 -68°; C2-C4-C5-C6 -97°; C5-C6-O7-C8 176°; C6-O7-C8-C9 179° | 0.94 |

## CC(=O)C/C=C/OC(F)(F)F

| conformer | shape | ΔE (kcal/mol) |
| --- | --- | --- |
| 1 | C1-C2-C4-C5 172°; C2-C4-C5-C6 -129°; C5-C6-O7-C8 -170°; C6-O7-C8-F9 179° | 0.00 |
| 2 | C1-C2-C4-C5 -83°; C2-C4-C5-C6 116°; C5-C6-O7-C8 -178°; C6-O7-C8-F9 59° | 0.28 |
| 3 | C1-C2-C4-C5 -74°; C2-C4-C5-C6 -108°; C5-C6-O7-C8 177°; C6-O7-C8-F9 -60° | 0.80 |
| 4 | C1-C2-C4-C5 173°; C2-C4-C5-C6 -127°; C5-C6-O7-C8 2°; C6-O7-C8-F9 -61° | 1.17 |
| 5 | C1-C2-C4-C5 -88°; C2-C4-C5-C6 -24°; C5-C6-O7-C8 -176°; C6-O7-C8-F9 -180° | 1.20 |

## CC(=O)C/C=C\OC(F)(F)F

| conformer | shape | ΔE (kcal/mol) |
| --- | --- | --- |
| 1 | C1-C2-C4-C5 172°; C2-C4-C5-C6 -153°; C5-C6-O7-C8 174°; C6-O7-C8-F9 -60° | 0.00 |
| 2 | C1-C2-C4-C5 171°; C2-C4-C5-C6 -148°; C5-C6-O7-C8 168°; C6-O7-C8-F9 61° | 0.00 |
| 3 | C1-C2-C4-C5 83°; C2-C4-C5-C6 -105°; C5-C6-O7-C8 -170°; C6-O7-C8-F9 -61° | 0.32 |